**Tautomers (calculated, isolated molecules, 298.15 K, from a machine-learned potential, ±0.5 kcal/mol)**

| tautomer A | tautomer B | ΔH (A to B) (kcal/mol) | ΔG (A to B) (kcal/mol) |
| --- | --- | --- | --- |
| O=C(O)c1ccc(O)o1 | O=C1C=CC(=C(O)O)O1 | 8.0 | 7.9 |
| O=C(O)c1ccc(O)o1 | O=C1C=CC(C(=O)O)O1 | -6.8 | -6.6 |
| O=C(O)c1ccc(O)o1 | O=C1CC=C(C(=O)O)O1 | -6.2 | -6.3 |
| OCc1ccc(S)o1 | OCC1=CCC(=S)O1 | 4.0 | 4.5 |
| Oc1ccc(Cc2ccccc2)o1 | O=C1CC=C(Cc2ccccc2)O1 | -12.6 | -12.2 |
| Oc1ccc(S)o1 | O=C1CCC(=S)O1 | -19.3 | -19.3 |
| Oc1ccc(S)o1 | OC1=CCC(=S)O1 | 1.6 | 1.8 |
| C#Cc1cc(C#N)oc1O | C#CC1C=C(C#N)OC1=O | 0.9 | 0.6 |
| C#Cc1cc(C(C)C)oc1C(N)=O | C#Cc1cc(C(C)C)oc1C(=N)O | 11.4 | 12.2 |
| C#Cc1cc(C(C)C)oc1C(N)=O | C#Cc1cc(=C(C)C)oc1=C(N)O | 28.9 | 29.0 |
| C#Cc1cc(C(C)C)oc1C(N)=O | C#CC1=CC(=C(C)C)OC1C(=N)O | 24.4 | 24.6 |
| C#Cc1cc(C(C)C)oc1C(N)=O | C#CC1=CC(=C(C)C)OC1C(N)=O | 12.1 | 12.0 |
| C#Cc1cc(CN)c(O)o1 | C#CC1=CC(CN)C(=O)O1 | -4.9 | -5.5 |